A relaxed molecule: computed positions (bohr); atoms in the order of the SMILES, hydrogens last

## CC(=O)[C@H]1C[C@H]1[N+](=O)[O-]

Positions:
C1 -3.335 0.297 -2.190
C2 -2.102 1.367 0.129
O3 -2.451 3.505 0.852
C4 -0.485 -0.371 1.730
C5 1.017 -2.523 0.699
C6 2.350 -0.214 1.664
N7 3.511 1.452 -0.219
O8 5.428 2.557 0.416
O9 2.489 1.616 -2.287
H10 -4.369 -1.420 -1.706
H11 -1.895 -0.205 -3.571
H12 -4.607 1.691 -2.993
H13 -1.228 -0.553 3.626
H14 1.211 -4.227 1.800
H15 1.035 -2.749 -1.329
H16 3.436 -0.227 3.380

Angles: C1–C2–O3 123°, C1–C2–C4 118°, O3–C2–C4 119°, C2–C4–C5 124°, C2–C4–C6 121°, C5–C4–C6 60°, C4–C5–C6 60°, C4–C6–C5 60°, C4–C6–N7 118°, C5–C6–N7 117°, C6–N7–O8 117°, C6–N7–O9 118°, O8–N7–O9 125°